## Effects of one substituent (calculated, gas phase, 298.15 K, ±3 kJ/mol)

### Addition of methanol to the carbonyl group with CO

{"substituent": "methylsulfonyl", "molecule": "CS(=O)(=O)C(O)CC(=O)C[N+](=O)[O-]", "product": "COC(O)(CC(O)S(C)(=O)=O)C[N+](=O)[O-]", "reaction_enthalpy_kj_per_mol": -53.1}
{"substituent": "4-chlorophenyl", "molecule": "O=C(CC(O)c1ccc(Cl)cc1)C[N+](=O)[O-]", "product": "COC(O)(CC(O)c1ccc(Cl)cc1)C[N+](=O)[O-]", "reaction_enthalpy_kj_per_mol": -53.7}
{"substituent": "hydroxymethyl", "molecule": "O=C(CC(O)CO)C[N+](=O)[O-]", "product": "COC(O)(CC(O)CO)C[N+](=O)[O-]", "reaction_enthalpy_kj_per_mol": -54.4}
{"substituent": "methyl", "molecule": "CC(O)CC(=O)C[N+](=O)[O-]", "product": "COC(O)(CC(C)O)C[N+](=O)[O-]", "reaction_enthalpy_kj_per_mol": -55.4}
{"substituent": "H", "molecule": "O=C(CCO)C[N+](=O)[O-]", "product": "COC(O)(CCO)C[N+](=O)[O-]", "reaction_enthalpy_kj_per_mol": -50.7}
{"substituent": "chloromethyl", "molecule": "O=C(CC(O)CCl)C[N+](=O)[O-]", "product": "COC(O)(CC(O)CCl)C[N+](=O)[O-]", "reaction_enthalpy_kj_per_mol": -40.1}

### Bond dissociation enthalpy

{"substituent": "chloro", "molecule": "Clc1ccc(C2CC2)cn1", "product": "Clc1[c]cc(C2CC2)cn1 + [H]", "bond_dissociation_enthalpy_kj_per_mol": 477.8}
{"substituent": "cyano", "molecule": "N#Cc1ccc(C2CC2)cn1", "product": "N#Cc1[c]cc(C2CC2)cn1 + [H]", "bond_dissociation_enthalpy_kj_per_mol": 478.0}
{"substituent": "carboxy", "molecule": "O=C(O)c1ccc(C2CC2)cn1", "product": "O=C(O)c1[c]cc(C2CC2)cn1 + [H]", "bond_dissociation_enthalpy_kj_per_mol": 483.4}
{"substituent": "acetoxy", "molecule": "CC(=O)Oc1ccc(C2CC2)cn1", "product": "CC(=O)Oc1[c]cc(C2CC2)cn1 + [H]", "bond_dissociation_enthalpy_kj_per_mol": 477.8}
{"substituent": "acetyl", "molecule": "CC(=O)c1ccc(C2CC2)cn1", "product": "CC(=O)c1[c]cc(C2CC2)cn1 + [H]", "bond_dissociation_enthalpy_kj_per_mol": 480.0}
{"substituent": "hydroxy", "molecule": "Oc1ccc(C2CC2)cn1", "product": "Oc1[c]cc(C2CC2)cn1 + [H]", "bond_dissociation_enthalpy_kj_per_mol": 476.9}
{"substituent": "methylsulfonyl", "molecule": "CS(=O)(=O)c1ccc(C2CC2)cn1", "product": "CS(=O)(=O)c1[c]cc(C2CC2)cn1 + [H]", "bond_dissociation_enthalpy_kj_per_mol": 483.5}
{"substituent": "vinyl", "molecule": "C=Cc1ccc(C2CC2)cn1", "product": "C=Cc1[c]cc(C2CC2)cn1 + [H]", "bond_dissociation_enthalpy_kj_per_mol": 471.3}
{"substituent": "carbamoyl", "molecule": "NC(=O)c1ccc(C2CC2)cn1", "product": "NC(=O)c1[c]cc(C2CC2)cn1 + [H]", "bond_dissociation_enthalpy_kj_per_mol": 482.4}
{"substituent": "fluoro", "molecule": "Fc1ccc(C2CC2)cn1", "product": "Fc1[c]cc(C2CC2)cn1 + [H]", "bond_dissociation_enthalpy_kj_per_mol": 480.0}
{"substituent": "phenyl", "molecule": "c1ccc(-c2ccc(C3CC3)cn2)cc1", "product": "[c]1cc(C2CC2)cnc1-c1ccccc1 + [H]", "bond_dissociation_enthalpy_kj_per_mol": 465.9}
{"substituent": "methoxy", "molecule": "COc1ccc(C2CC2)cn1", "product": "COc1[c]cc(C2CC2)cn1 + [H]", "bond_dissociation_enthalpy_kj_per_mol": 478.3}
{"substituent": "H", "molecule": "c1cncc(C2CC2)c1", "product": "[c]1cncc(C2CC2)c1 + [H]", "bond_dissociation_enthalpy_kj_per_mol": 472.2}
{"substituent": "hydroxymethyl", "molecule": "OCc1ccc(C2CC2)cn1", "product": "OCc1[c]cc(C2CC2)cn1 + [H]", "bond_dissociation_enthalpy_kj_per_mol": 472.8}
{"substituent": "bromo", "molecule": "Brc1ccc(C2CC2)cn1", "product": "Brc1[c]cc(C2CC2)cn1 + [H]", "bond_dissociation_enthalpy_kj_per_mol": 477.1}
{"substituent": "acetamido", "molecule": "CC(=O)Nc1ccc(C2CC2)cn1", "product": "CC(=O)Nc1[c]cc(C2CC2)cn1 + [H]", "bond_dissociation_enthalpy_kj_per_mol": 477.1}
{"substituent": "mercapto", "molecule": "Sc1ccc(C2CC2)cn1", "product": "Sc1[c]cc(C2CC2)cn1 + [H]", "bond_dissociation_enthalpy_kj_per_mol": 473.9}
{"substituent": "methylthio", "molecule": "CSc1ccc(C2CC2)cn1", "product": "CSc1[c]cc(C2CC2)cn1 + [H]", "bond_dissociation_enthalpy_kj_per_mol": 473.8}
{"substituent": "formyl", "molecule": "O=Cc1ccc(C2CC2)cn1", "product": "O=Cc1[c]cc(C2CC2)cn1 + [H]", "bond_dissociation_enthalpy_kj_per_mol": 480.4}
{"substituent": "cyclopropyl", "molecule": "c1cc(C2CC2)ncc1C1CC1", "product": "[c]1cc(C2CC2)cnc1C1CC1 + [H]", "bond_dissociation_enthalpy_kj_per_mol": 471.1}
{"substituent": "methoxycarbonyl", "molecule": "COC(=O)c1ccc(C2CC2)cn1", "product": "COC(=O)c1[c]cc(C2CC2)cn1 + [H]", "bond_dissociation_enthalpy_kj_per_mol": 474.2}
{"substituent": "nitro", "molecule": "O=[N+]([O-])c1ccc(C2CC2)cn1", "product": "O=[N+]([O-])c1[c]cc(C2CC2)cn1 + [H]", "bond_dissociation_enthalpy_kj_per_mol": 481.0}
{"substituent": "trifluoromethyl", "molecule": "FC(F)(F)c1ccc(C2CC2)cn1", "product": "FC(F)(F)c1[c]cc(C2CC2)cn1 + [H]", "bond_dissociation_enthalpy_kj_per_mol": 477.6}
{"substituent": "dimethylamino", "molecule": "CN(C)c1ccc(C2CC2)cn1", "product": "CN(C)c1[c]cc(C2CC2)cn1 + [H]", "bond_dissociation_enthalpy_kj_per_mol": 463.9}
{"substituent": "amino", "molecule": "Nc1ccc(C2CC2)cn1", "product": "Nc1[c]cc(C2CC2)cn1 + [H]", "bond_dissociation_enthalpy_kj_per_mol": 471.2}
{"substituent": "benzyl", "molecule": "c1ccc(Cc2ccc(C3CC3)cn2)cc1", "product": "[c]1cc(C2CC2)cnc1Cc1ccccc1 + [H]", "bond_dissociation_enthalpy_kj_per_mol": 470.8}
{"substituent": "tert-butyl", "molecule": "CC(C)(C)c1ccc(C2CC2)cn1", "product": "CC(C)(C)c1[c]cc(C2CC2)cn1 + [H]", "bond_dissociation_enthalpy_kj_per_mol": 466.4}
{"substituent": "aminomethyl", "molecule": "NCc1ccc(C2CC2)cn1", "product": "NCc1[c]cc(C2CC2)cn1 + [H]", "bond_dissociation_enthalpy_kj_per_mol": 471.3}
{"substituent": "ethynyl", "molecule": "C#Cc1ccc(C2CC2)cn1", "product": "C#Cc1[c]cc(C2CC2)cn1 + [H]", "bond_dissociation_enthalpy_kj_per_mol": 475.2}
{"substituent": "isopropyl", "molecule": "CC(C)c1ccc(C2CC2)cn1", "product": "CC(C)c1[c]cc(C2CC2)cn1 + [H]", "bond_dissociation_enthalpy_kj_per_mol": 470.7}
{"substituent": "ethyl", "molecule": "CCc1ccc(C2CC2)cn1", "product": "CCc1[c]cc(C2CC2)cn1 + [H]", "bond_dissociation_enthalpy_kj_per_mol": 468.7}